A distorted molecule, computed positions (Å) and forces (eV/Å, ±0.009). Atoms in the order of the SMILES, hydrogens last

CC(=O)O[C@H](F)CF:

Energy above the relaxed shape: 0.216 eV

atom x y z Fx Fy Fz
C1 0.720 -2.306 -0.382 -0.578 -1.447 1.386
C2 -0.216 -1.183 -0.569 1.923 0.302 1.559
O3 -1.282 -1.284 -1.022 -2.953 0.195 -1.411
O4 0.288 -0.004 -0.040 0.789 -0.856 -0.056
C5 -0.494 1.119 -0.172 -0.589 -0.499 0.262
F6 -0.258 1.669 -1.381 -0.010 0.416 -0.895
C7 -0.074 2.126 0.844 -0.368 -0.499 1.437
F8 -0.389 1.642 2.120 -0.069 0.041 -0.394
H9 0.939 -2.440 0.705 -0.074 0.215 -0.862
H10 0.302 -3.255 -0.770 0.006 0.773 0.232
H11 1.612 -2.118 -0.891 1.562 0.362 -0.626
H12 -1.537 0.813 -0.102 -0.080 0.344 -0.038
H13 0.987 2.266 0.847 0.576 0.198 -0.345
H14 -0.614 3.044 0.720 -0.134 0.454 -0.249

Bond to hydrogen, length, relaxed length, force on H away from its neighbour:
C1–H9 1.117 1.088 -0.879
C1–H10 1.107 1.084 -0.746
C1–H11 1.044 1.088 1.705
C5–H12 1.089 1.087 -0.022
C7–H13 1.070 1.088 0.596
C7–H14 1.072 1.087 0.485